Electron affinities of radicals, computed (gas phase, 298.15 K, ±2 kJ/mol):

radical: anion; electron affinity (kJ/mol)
- [CH2]C(=O)NCNC(=O)CS(C)(=O)=O: [CH2-]C(=O)NCNC(=O)CS(C)(=O)=O; 216
- CC(=O)[N]CNC(=O)CS(C)(=O)=O: CC(=O)[N-]CNC(=O)CS(C)(=O)=O; 335
- CC(=O)NC[N]C(=O)CS(C)(=O)=O: CC(=O)NC[N-]C(=O)CS(C)(=O)=O; 367
- CC(=O)NCNC(=O)[CH]S(C)(=O)=O: CC(=O)NCNC(=O)[CH-]S(C)(=O)=O; 326
- [CH2]S(=O)(=O)CC(=O)NCNC(C)=O: [CH2-]S(=O)(=O)CC(=O)NCNC(C)=O; 275
- COC(=O)[C]1CCCCC1OC: COC(=O)[C-]1CCCCC1OC; 154
- [NH]Cc1ccc2ccccc2n1: [NH-]Cc1ccc2ccccc2n1; 123
- Cc1ccc(Cl)c([NH])c1: Cc1ccc(Cl)c([NH-])c1; 185
- C=CCC([O])CCl: C=CCC([O-])CCl; 250
- COC(=O)[C](C)CCSC: COC(=O)[C-](C)CCSC; 155
- [C]#Cc1cccc(NCNC(C)=O)c1: [C-]#Cc1cccc(NCNC(C)=O)c1; 319
- C#Cc1cccc([N]CNC(C)=O)c1: C#Cc1cccc([N-]CNC(C)=O)c1; 220
- C#Cc1cccc(NC[N]C(C)=O)c1: C#Cc1cccc(NC[N-]C(C)=O)c1; 305
- C#Cc1cccc(NCNC([CH2])=O)c1: C#Cc1cccc(NCNC([CH2-])=O)c1; 171